# Computed electron affinities of radicals (gas phase, 298.15 K, from a machine-learned potential, ±0.7 kcal/mol)

radical: anion | electron affinity (kcal/mol)
- CN(C)C1=NC=N[N]1: CN(C)c1ncn[n-]1 | 55.9
- CN(C)c1ncc(C[CH]C(=O)c2nn[nH]n2)c(C#N)c1[Si](C)(C)C: CN(C)c1ncc(C[CH-]C(=O)c2nn[nH]n2)c(C#N)c1[Si](C)(C)C | 60.7
- CN(C)c1ncccc1C([O])C1CCCCC1CO: CN(C)c1ncccc1C([O-])C1CCCCC1CO | 68.8
- CN(C)c1ncc(CCC(=O)C2=N[N]N=N2)c(C#N)c1[Si](C)(C)C: CN(C)c1ncc(CCC(=O)c2nn[n-]n2)c(C#N)c1[Si](C)(C)C | 104.5